Bond dissociation enthalpies, computed (gas phase, 298.15 K, ±0.5 kcal/mol)

**C#CCCC(=O)NC**

bond,radicals formed,bond dissociation enthalpy (kcal/mol)
C-C,[C]#C + [CH2]CC(=O)NC,125.0
C-C,C#C[CH2] + [CH2]C(=O)NC,75.3
C-C,C#CC[CH2] + CN[C]=O,88.5
C-N,C#CCC[C]=O + C[NH],96.6
C-N,C#CCCC([NH])=O + [CH3] (methyl radical),94.8
C-H,[C]#CCCC(=O)NC + [H] (hydrogen atom),133.0
C-H,C#C[CH]CC(=O)NC + [H] (hydrogen atom),88.9
C-H,C#CC[CH]C(=O)NC + [H] (hydrogen atom),95.2
N-H,C#CCCC(=O)[N]C + [H] (hydrogen atom),107.2
C-H,C#CCCC(=O)N[CH2] + [H] (hydrogen atom),93.9

**C#CCCC(=O)NCN**

bond,radicals formed,bond dissociation enthalpy (kcal/mol)
C-C,[C]#C + [CH2]CC(=O)NCN,124.8
C-C,C#C[CH2] + [CH2]C(=O)NCN,75.0
C-C,C#CC[CH2] + NCN[C]=O,88.4
C-N,C#CCC[C]=O + [NH]CN,96.8
C-N,C#CCCC([NH])=O + [CH2]N,92.3
C-N,C#CCCC(=O)N[CH2] + [NH2] (amino radical),82.9
C-H,[C]#CCCC(=O)NCN + [H] (hydrogen atom),133.4
C-H,C#C[CH]CC(=O)NCN + [H] (hydrogen atom),88.6
C-H,C#CC[CH]C(=O)NCN + [H] (hydrogen atom),96.1
N-H,C#CCCC(=O)[N]CN + [H] (hydrogen atom),107.9
C-H,C#CCCC(=O)N[CH]N + [H] (hydrogen atom),93.5
N-H,C#CCCC(=O)NC[NH] + [H] (hydrogen atom),101.7